Isomers (computed, isolated molecules, 298.15 K)

C10H11N (±0.02 eV):

{"isomer": "CCC1=C[C@@H]1c1ccncc1", "enthalpy_above_the_lowest_of_these_ev": 2.339}
{"isomer": "C#Cc1ccc(N(C)C)cc1", "enthalpy_above_the_lowest_of_these_ev": 2.024}
{"isomer": "C#Cc1cncc(C(C)C)c1", "enthalpy_above_the_lowest_of_these_ev": 1.639}
{"isomer": "N#CCC1=C[C@@H]2C=CC[C@H]1C2", "enthalpy_above_the_lowest_of_these_ev": 1.191}
{"isomer": "CCCc1cccc(C#N)c1", "enthalpy_above_the_lowest_of_these_ev": 0.000}

C13H13ClN4O4 (±0.014 eV):

{"isomer": "CO/N=C\\c1cnnc(O[C@@H](Cl)COc2ccccc2O)n1", "enthalpy_above_the_lowest_of_these_ev": 0.071}
{"isomer": "CO/N=C/c1cnnc(O[C@@H](Cl)COc2ccccc2O)n1", "enthalpy_above_the_lowest_of_these_ev": 0.000}

C6H9ClO3S (±0.009 eV):

{"isomer": "C=CO[C@@H](/C=C\\Cl)S(C)(=O)=O", "enthalpy_above_the_lowest_of_these_ev": 0.025}
{"isomer": "C=CO[C@@H](/C=C/Cl)S(C)(=O)=O", "enthalpy_above_the_lowest_of_these_ev": 0.000}

C5H6O2 (±0.014 eV):

{"isomer": "C#C/C=C/OOC", "enthalpy_above_the_lowest_of_these_ev": 4.448}
{"isomer": "C#C/C=C\\OCO", "enthalpy_above_the_lowest_of_these_ev": 1.794}
{"isomer": "O=CCC#CCO", "enthalpy_above_the_lowest_of_these_ev": 1.488}
{"isomer": "O=C/C=C/[C@@H]1CO1", "enthalpy_above_the_lowest_of_these_ev": 1.224}
{"isomer": "C#CCC(=O)CO", "enthalpy_above_the_lowest_of_these_ev": 1.173}
{"isomer": "CC(=O)/C=C/C=O", "enthalpy_above_the_lowest_of_these_ev": 0.000}